**Enthalpies of isomers, calculated (isolated molecules, 298.15 K)**

C10H10O2 (±2 kJ/mol)

isomer	relative enthalpy (kJ/mol)
C1=C[C@@H](Oc2ccccc2)CO1	0
C=Cc1cccc(OCC=O)c1	3

C11H20O2Si (±1 kJ/mol)

isomer	relative enthalpy (kJ/mol)
C=C[C@@H](CC(C)=O)O/C=C/[Si](C)(C)C	0
C=C[C@@H](CC(C)=O)O/C=C\[Si](C)(C)C	1

C9H7F3N2 (±3 kJ/mol)

isomer	relative enthalpy (kJ/mol)
N#CCNc1cccc(C(F)(F)F)c1	0
N=C=NCc1ccc(C(F)(F)F)cc1	23
FC(F)(F)/N=C/C=C/c1ccncc1	44
[N-]=[N+]=CCc1ccc(C(F)(F)F)cc1	118